## Torsional profiles (calculated, isolated molecules, the rest relaxed at each angle, atoms numbered as in the SMILES, hydrogens last, from a machine-learned potential, ±0.004 eV)

### CO[C@@H]1CC=CC(=O)C1

C1-O2-C3-C4 angle (degrees)  torsional energy (eV)
-150                         0.026
-120                         0.082
-90                          0.037
-60                          0.027
-30                          0.106
0                            0.227
30                           0.197
60                           0.116
90                           0.161
120                          0.200
150                          0.095
180                          0.000

### CCCc1ccc(C#N)cc1

C1-C2-C3-C4 angle (degrees)  torsional energy (eV)
-150                         0.073
-120                         0.154
-90                          0.066
-60                          0.004
-30                          0.107
0                            0.207
30                           0.107
60                           0.004
90                           0.066
120                          0.154
150                          0.073
180                          0.000